## Electron affinities of radicals (calculated, gas phase, 298.15 K, ±2 kJ/mol)

radical,anion,electron affinity (kJ/mol)
[O]Cc1ccc(F)nc1,[O-]Cc1ccc(F)nc1,242
[O]Cc1ccc(O)cn1,[O-]Cc1ccc(O)cn1,208
[O]c1ccc(CO)nc1,[O-]c1ccc(CO)nc1,262
[O]Cc1ccc(O)nc1,[O-]Cc1ccc(O)nc1,225
[O]c1ccc(CO)cn1,[O-]c1ccc(CO)cn1,279